# Calculated electron affinities of radicals (gas phase, 298.15 K, ±0.5 kcal/mol)

radical: anion; electron affinity (kcal/mol)
[C]#Cc1nccc(C(N)=O)n1: [C-]#Cc1nccc(C(N)=O)n1; 86.9
C#Cc1nccc(C([NH])=O)n1: C#Cc1nccc(C([NH-])=O)n1; 77.5